Calculated reaction enthalpies from bond strengths (gas phase, 298.15 K, bond dissociation enthalpies in kJ/mol, ±2 kJ/mol)

C=C(C)C(O)CC(=O)CN + Br -> C=C(C)C(O)CBr + NCC=O: ΔH 49.1 kJ/mol
  broken: C-C in C=C(C)C(O)CC(=O)CN 359.1, Br-H in Br 364.7
  formed: C-Br in C=C(C)C(O)CBr 302.9, C-H in NCC=O 371.8

COC(=O)c1nc(C(N)=O)co1 + OO -> NC(=O)c1coc(C(=O)O)n1 + COO: ΔH -10.0 kJ/mol
  broken: C-O in COC(=O)c1nc(C(N)=O)co1 422.4, O-O in OO 209.5
  formed: C-O in NC(=O)c1coc(C(=O)O)n1 457.6, O-O in COO 184.3